# Bond dissociation enthalpy by substituent (computed, gas phase, 298.15 K, machine-learned potential, ±0.5 kcal/mol)

substituent: molecule; product; bond dissociation enthalpy (kcal/mol)
carbamoyl: CN(C)COCC(N)=O; [CH2]N(C)C + NC(=O)C[O]; 81.4
methoxy: COCOCN(C)C; COC[O] + [CH2]N(C)C; 80.8
ethyl: CCCOCN(C)C; CCC[O] + [CH2]N(C)C; 81.4
hydroxy: CN(C)COCO; [CH2]N(C)C + [O]CO; 81.6
methoxycarbonyl: COC(=O)COCN(C)C; COC(=O)C[O] + [CH2]N(C)C; 83.5
aminomethyl: CN(C)COCCN; [CH2]N(C)C + NCC[O]; 81.6
benzyl: CN(C)COCCc1ccccc1; [CH2]N(C)C + [O]CCc1ccccc1; 82.0
bromo: CN(C)COCBr; [CH2]N(C)C + [O]CBr; 82.4
4-cyanophenyl: CN(C)COCc1ccc(C#N)cc1; [CH2]N(C)C + N#Cc1ccc(C[O])cc1; 82.0
vinyl: C=CCOCN(C)C; C=CC[O] + [CH2]N(C)C; 81.8
acetyl: CC(=O)COCN(C)C; CC(=O)C[O] + [CH2]N(C)C; 80.9
ethynyl: C#CCOCN(C)C; C#CC[O] + [CH2]N(C)C; 82.8
formyl: CN(C)COCC=O; [CH2]N(C)C + [O]CC=O; 82.5
cyano: CN(C)COCC#N; [CH2]N(C)C + N#CC[O]; 84.8
acetoxy: CC(=O)OCOCN(C)C; CC(=O)OC[O] + [CH2]N(C)C; 80.1
fluoro: CN(C)COCF; [CH2]N(C)C + [O]CF; 79.6
trifluoromethyl: CN(C)COCC(F)(F)F; [CH2]N(C)C + [O]CC(F)(F)F; 82.8
allyl: C=CCCOCN(C)C; C=CCC[O] + [CH2]N(C)C; 81.6
methyl: CCOCN(C)C; CC[O] + [CH2]N(C)C; 81.4
hydroxymethyl: CN(C)COCCO; [CH2]N(C)C + [O]CCO; 82.0

amino: CC(=O)C(=O)CN; CC(=O)C(=O)[CH]N + [H]; 71.4
trifluoromethyl: CC(=O)C(=O)CC(F)(F)F; CC(=O)C(=O)[CH]C(F)(F)F + [H]; 97.4
4-methylphenyl: CC(=O)C(=O)Cc1ccc(C)cc1; CC(=O)C(=O)[CH]c1ccc(C)cc1 + [H]; 81.5
cyclopropyl: CC(=O)C(=O)CC1CC1; CC(=O)C(=O)[CH]C1CC1 + [H]; 85.4
bromo: CC(=O)C(=O)CBr; CC(=O)C(=O)[CH]Br + [H]; 89.6
hydroxy: CC(=O)C(=O)CO; CC(=O)C(=O)[CH]O + [H]; 77.6
2-hydroxyethyl: CC(=O)C(=O)CCCO; CC(=O)C(=O)[CH]CCO + [H]; 90.2
isopropyl: CC(=O)C(=O)CC(C)C; CC(=O)C(=O)[CH]C(C)C + [H]; 90.2
cyanomethyl: CC(=O)C(=O)CCC#N; CC(=O)C(=O)[CH]CC#N + [H]; 92.6
H: CC(=O)C(C)=O; [CH2]C(=O)C(C)=O + [H]; 95.1
2-oxopropyl: CC(=O)CCC(=O)C(C)=O; CC(=O)C[CH]C(=O)C(C)=O + [H]; 92.5
carbamoyl: CC(=O)C(=O)CC(N)=O; CC(=O)C(=O)[CH]C(N)=O + [H]; 90.3
allyl: C=CCCC(=O)C(C)=O; C=CC[CH]C(=O)C(C)=O + [H]; 90.4
isopropenyl: C=C(C)CC(=O)C(C)=O; C=C(C)[CH]C(=O)C(C)=O + [H]; 81.2
methylthio: CSCC(=O)C(C)=O; CS[CH]C(=O)C(C)=O + [H]; 81.8
methoxycarbonyl: COC(=O)CC(=O)C(C)=O; COC(=O)[CH]C(=O)C(C)=O + [H]; 95.3
chloro: CC(=O)C(=O)CCl; CC(=O)C(=O)[CH]Cl + [H]; 87.9
acetoxy: CC(=O)OCC(=O)C(C)=O; CC(=O)O[CH]C(=O)C(C)=O + [H]; 88.6
nitro: CC(=O)C(=O)C[N+](=O)[O-]; CC(=O)C(=O)[CH][N+](=O)[O-] + [H]; 97.2
ethynyl: C#CCC(=O)C(C)=O; C#C[CH]C(=O)C(C)=O + [H]; 83.5

methoxycarbonyl: COC(=O)N1CCC(C=O)C1; COC(=O)N1[CH]CC(C=O)C1 + [H]; 92.9
nitro: O=CC1CCN([N+](=O)[O-])C1; O=CC1C[CH]N([N+](=O)[O-])C1 + [H]; 92.9
ethynyl: C#CN1CCC(C=O)C1; C#CN1[CH]CC(C=O)C1 + [H]; 92.3
methoxy: CON1CCC(C=O)C1; CON1[CH]CC(C=O)C1 + [H]; 95.0
carbamoyl: NC(=O)N1CCC(C=O)C1; NC(=O)N1[CH]CC(C=O)C1 + [H]; 91.9
methyl: CN1CCC(C=O)C1; CN1[CH]CC(C=O)C1 + [H]; 91.4
amino: NN1CCC(C=O)C1; NN1[CH]CC(C=O)C1 + [H]; 92.2
tert-butyl: CC(C)(C)N1CCC(C=O)C1; CC(C)(C)N1[CH]CC(C=O)C1 + [H]; 89.5
methylthio: CSN1CCC(C=O)C1; CSN1[CH]CC(C=O)C1 + [H]; 90.8
cyclopropyl: O=CC1CCN(C2CC2)C1; O=CC1C[CH]N(C2CC2)C1 + [H]; 92.2
vinyl: C=CN1CCC(C=O)C1; C=CN1[CH]CC(C=O)C1 + [H]; 89.7
carboxy: O=CC1CCN(C(=O)O)C1; O=CC1C[CH]N(C(=O)O)C1 + [H]; 93.1
mercapto: O=CC1CCN(S)C1; O=CC1C[CH]N(S)C1 + [H]; 92.5
benzyl: O=CC1CCN(Cc2ccccc2)C1; O=CC1C[CH]N(Cc2ccccc2)C1 + [H]; 92.2
acetamido: CC(=O)NN1CCC(C=O)C1; CC(=O)NN1[CH]CC(C=O)C1 + [H]; 92.4
methylsulfonyl: CS(=O)(=O)N1CCC(C=O)C1; CS(=O)(=O)N1[CH]CC(C=O)C1 + [H]; 92.6
acetyl: CC(=O)N1CCC(C=O)C1; CC(=O)N1[CH]CC(C=O)C1 + [H]; 91.5
H: O=CC1CCNC1; O=CC1C[CH]NC1 + [H]; 91.4
ethyl: CCN1CCC(C=O)C1; CCN1[CH]CC(C=O)C1 + [H]; 91.4
isopropyl: CC(C)N1CCC(C=O)C1; CC(C)N1[CH]CC(C=O)C1 + [H]; 91.7